Geometry and vibrations, calculated (gas phase, Å, at the energy minimum)

**COC[C@H]1[C@H](F)C[C@H]1/C=C/N1CO[C@@H](O[C@]2(N)CCCNCC2)C1, C17H30FN3O3**

54
C17H30FN3O3
C 1.2158 -2.2932 0.7153
C 0.0719 4.1637 -1.4547
H 2.1152 3.6057 -1.2114
H 1.4887 -4.6040 -0.4108
C -0.0126 5.5641 1.4073
C 0.1744 4.0667 1.6299
H -2.1282 -3.8279 -1.3000
C 0.6472 1.2207 1.4497
C 1.2595 3.4643 0.7277
H 3.2735 3.2810 0.7791
N -1.0515 4.6994 -0.6917
H -0.8721 -0.3303 1.1194
O -2.9102 -5.6333 -0.6921
H 1.7230 5.1469 -0.4779
C -0.2724 -5.6237 -2.1419
C -0.5821 -5.2132 -0.6965
O 1.7772 0.8599 2.2396
H -4.3726 -4.7001 0.4406
H -0.1416 6.6165 -0.4990
C 0.5701 -4.1582 -0.7925
H -0.7711 3.5658 1.4351
H 2.5663 3.0959 2.2305
H -1.6867 6.3854 0.3004
C 2.2785 -0.3375 1.7013
H 2.9030 -0.1295 0.8199
N 2.5357 3.6358 1.3752
C -4.2219 -5.1421 -0.5492
H -0.4558 -2.2140 -0.5544
C -0.7391 5.8973 0.0776
H 1.4437 -4.4013 -2.8785
H 0.2064 -0.0075 -0.2598
H -0.1133 -3.5473 -2.7941
C -1.9545 -4.6079 -0.5443
H -4.8992 -5.9818 -0.6726
H -1.8248 4.8828 -1.3134
H -4.4455 -4.3847 -1.3074
H -0.4480 -6.0109 0.0324
H -0.5934 5.9633 2.2392
H -0.0606 1.6786 2.1368
H 2.0642 -2.8755 1.0598
H 2.8603 -0.8560 2.4603
C 0.5053 -4.3188 -2.3360
H -2.0506 -4.1330 0.4398
H -1.1082 -5.8556 -2.7977
N 1.0792 -1.0743 1.3526
O 0.9630 2.0782 0.4015
F 0.5934 -6.7102 -2.1660
H 0.2796 4.7567 -2.3567
C 0.1508 -0.0917 0.8312
C 1.3521 4.1349 -0.6368
H -0.1842 3.1529 -1.7721
C 0.3893 -2.8014 -0.2119
H 0.9606 6.0543 1.4457
H 0.4525 3.8941 2.6717

Vibrational wavenumbers, cm⁻¹: 6, 12, 20, 36, 56, 60, 80, 89, 99, 106, 118, 132, 154, 165, 210, 224, 241, 249, 261, 269, 278, 303, 309, 330, 342, 354, 363, 368, 398, 425, 427, 470, 475, 514, 524, 563, 583, 602, 637, 678, 723, 751, 765, 782, 819, 824, 848, 858, 874, 884, 891, 912, 916, 927, 930, 944, 950, 962, 969, 994, 996, 1005, 1032, 1062, 1062, 1073, 1076, 1095, 1104, 1112, 1120, 1132, 1136, 1149, 1159, 1165, 1173, 1174, 1186, 1198, 1205, 1224, 1232, 1238, 1243, 1245, 1251, 1263, 1263, 1266, 1277, 1289, 1299, 1300, 1315, 1326, 1339, 1344, 1353, 1354, 1364, 1370, 1385, 1392, 1398, 1412, 1422, 1423, 1427, 1429, 1430, 1471, 1480, 1481, 1482, 1497, 1500, 1502, 1512, 1513, 1516, 1526, 1527, 1543, 1678, 1708, 2952, 2957, 2959, 2960, 2992, 3006, 3007, 3041, 3047, 3052, 3054, 3066, 3073, 3076, 3077, 3090, 3098, 3098, 3108, 3108, 3109, 3114, 3120, 3136, 3141, 3150, 3155, 3499, 3557, 3584
Zero-point energy: 298.3 kcal/mol
Entropy at 298.15 K (vibrations below 60 cm^-1 counted as 60): 693.2 J/(mol K)
Rotational constants (GHz): 0.428, 0.077, 0.072

**COC[C@H]1[C@@H](/C=C\N2CO[C@H](O[C@@]3(N)CCCNCC3)C2)C[C@H]1F, C17H30FN3O3**

54
C17H30FN3O3
H 3.7911 3.7276 0.2092
H -4.4549 0.4125 1.0100
H 4.4182 2.2094 1.9008
H 3.4167 -0.4362 -1.5730
C -3.4592 -1.7143 -2.3619
H 2.7643 -1.1660 2.0012
H -2.3492 0.3625 -3.4523
H 0.7472 -2.5442 -1.5283
H -4.9079 -0.2133 -2.8311
H 4.9839 -1.5376 3.1314
H -3.0026 -1.9414 -3.3280
H 1.2179 0.6306 0.7673
C -0.1085 -0.5922 -1.8566
O 0.0551 0.4379 -0.9052
C 0.7554 -0.1602 0.1871
H 2.0545 4.0165 -0.0395
C 1.1015 -1.5218 -1.6432
N -5.2667 -1.1834 -0.0464
C 3.0373 -0.5134 -0.5591
H 2.8540 4.6174 1.4314
H -1.9429 1.2267 -2.1033
C -2.9171 -0.3353 -0.2601
H -4.7537 0.7323 -0.6848
C -5.8178 -1.5071 -1.3568
F 4.6628 1.2153 4.6189
H -2.6244 -1.1855 0.3612
C -4.9047 -1.2696 -2.5629
O -1.2544 -1.3582 -1.6563
H 1.7998 -1.4782 -2.4774
C 4.6775 -0.5281 2.8713
N -2.5681 0.5276 -2.4799
H 3.3817 -0.3200 4.6350
H 1.9397 0.8696 3.0553
H -3.4045 -2.6340 -1.7753
O 2.4712 2.5844 1.3207
C -2.5517 -0.6748 -1.7030
H -2.2945 0.5077 0.0475
H -6.7361 -0.9330 -1.5038
H -4.7831 -1.9860 0.3305
H 3.3883 2.9433 3.1364
H 0.0519 -0.7455 0.7846
H -5.3328 -1.8048 -3.4130
C 3.4750 -0.3426 1.9087
H 4.7781 0.2779 0.2326
H 5.5394 0.0364 2.5153
C 3.0020 0.8503 2.8131
C 3.9188 0.2885 3.9096
C 3.4024 2.2173 2.3162
N 1.7399 -1.0308 -0.4239
H -6.1119 -2.5573 -1.3228
C -4.3865 -0.0230 0.0113
C 3.8113 -0.1482 0.4704
C 2.8173 3.8014 0.7030
H -0.1209 -0.1072 -2.8320

Vibrational wavenumbers, cm⁻¹: 6, 21, 24, 43, 58, 66, 72, 87, 105, 115, 131, 136, 146, 166, 187, 220, 234, 236, 264, 273, 286, 296, 308, 360, 372, 380, 385, 416, 420, 435, 471, 478, 486, 517, 559, 582, 596, 629, 653, 657, 709, 715, 731, 765, 778, 798, 810, 821, 862, 878, 885, 892, 908, 912, 927, 942, 949, 956, 959, 971, 1000, 1019, 1025, 1037, 1056, 1063, 1067, 1072, 1089, 1100, 1108, 1110, 1119, 1134, 1142, 1153, 1169, 1177, 1186, 1192, 1196, 1212, 1222, 1229, 1235, 1248, 1255, 1269, 1270, 1274, 1278, 1288, 1315, 1322, 1327, 1331, 1346, 1347, 1350, 1353, 1370, 1376, 1391, 1393, 1396, 1405, 1408, 1413, 1420, 1434, 1453, 1481, 1481, 1490, 1492, 1494, 1499, 1504, 1509, 1512, 1513, 1516, 1525, 1530, 1660, 1697, 2985, 2995, 3021, 3027, 3028, 3032, 3032, 3037, 3046, 3050, 3056, 3067, 3067, 3068, 3077, 3078, 3078, 3080, 3090, 3094, 3098, 3121, 3135, 3138, 3140, 3170, 3173, 3514, 3540, 3611
Zero-point energy: 298.4 kcal/mol
Entropy at 298.15 K (vibrations below 60 cm^-1 counted as 60): 687.6 J/(mol K)
Rotational constants (GHz): 0.477, 0.092, 0.089

**COC[C@H]1C[C@H](N(C)c2cnccc2/C=N/O)CC[C@H]1[Si](C)(C)C, C18H31N3O2Si**

55
C18H31N3O2Si
H -1.1993 2.8438 0.4481
O -0.5197 -1.0220 3.2959
H -0.6226 1.7438 -2.1350
C 3.0893 2.4412 -0.6518
H -2.2761 -1.6725 2.4319
H 5.7309 2.9631 1.3986
C 0.2556 -0.1369 0.6463
H -3.9003 -1.6586 -2.5279
H 0.8787 0.1425 1.4983
H 0.3095 -2.2531 -1.8517
H -2.9812 -3.0315 -3.1406
H -0.4136 -3.8577 -1.9119
H -0.0074 -2.9261 3.9303
H -2.5439 -3.7732 0.9547
N 0.7428 2.2617 -0.0178
O 3.0141 1.9129 -4.2010
H -0.4316 0.0054 -2.2123
H -0.2927 2.2936 1.8633
H 1.7755 2.7472 2.4520
C -2.1408 -0.6128 -0.0642
H -1.5037 -2.2671 4.6278
H -0.7895 -2.3755 1.7681
H -2.4129 1.4866 -0.4385
H 0.6380 -1.0975 0.2938
C -0.6637 0.8331 -1.5352
H -4.0245 -3.2418 0.1600
C 2.7157 2.3150 -2.0618
H -3.1586 -0.6447 0.3500
H 1.7070 2.5836 -2.3620
H 0.0731 -1.6190 5.1324
C -2.8938 -2.0647 -2.6414
C -1.2357 -1.4490 2.1583
C 4.7079 2.8236 1.0757
C -2.0729 0.6086 -0.9928
H -2.3385 -1.3995 -3.3043
C 4.4145 2.6161 -0.2629
C 0.4566 0.8853 -0.4873
H 5.1958 2.6187 -1.0087
N 3.7743 2.8829 2.0285
C 2.0941 2.4586 0.3407
H -3.0338 -4.5017 -0.5714
C -0.4923 -2.0145 4.2939
H -1.5387 0.5549 1.6135
Si -2.0434 -2.2764 -0.9870
H 0.0680 3.8612 1.1234
H 3.7344 1.5825 -4.7428
N 3.5720 1.9079 -2.9182
C -2.9963 -3.5634 -0.0146
H -2.7599 0.4966 -1.8326
C 2.5066 2.7001 1.6565
H 0.1913 -3.2265 -0.3851
C -0.2175 2.8323 0.9127
C -1.1864 -0.3528 1.1138
C -0.3243 -2.9530 -1.3062
H 1.3699 0.5885 -1.0016

Vibrational wavenumbers, cm⁻¹: 17, 25, 35, 46, 63, 75, 83, 100, 108, 114, 134, 147, 153, 167, 177, 180, 199, 208, 215, 218, 222, 230, 238, 244, 266, 283, 299, 310, 317, 334, 347, 362, 388, 407, 423, 436, 477, 496, 516, 534, 564, 582, 602, 616, 656, 666, 678, 694, 697, 718, 758, 768, 775, 795, 813, 844, 851, 858, 861, 871, 872, 895, 911, 935, 957, 978, 984, 986, 991, 1006, 1018, 1051, 1067, 1074, 1113, 1120, 1138, 1151, 1155, 1173, 1174, 1184, 1185, 1189, 1222, 1226, 1241, 1254, 1263, 1266, 1282, 1287, 1288, 1296, 1303, 1305, 1326, 1333, 1340, 1349, 1359, 1382, 1393, 1410, 1428, 1432, 1442, 1454, 1459, 1460, 1461, 1462, 1470, 1472, 1476, 1481, 1482, 1489, 1500, 1500, 1510, 1516, 1524, 1527, 1535, 1592, 1634, 1675, 2955, 2972, 2992, 2992, 2997, 3020, 3024, 3024, 3026, 3027, 3036, 3044, 3046, 3073, 3075, 3080, 3088, 3097, 3102, 3103, 3106, 3108, 3116, 3116, 3139, 3140, 3145, 3179, 3189, 3210, 3839
Zero-point energy: 297.0 kcal/mol
Entropy at 298.15 K (vibrations below 60 cm^-1 counted as 60): 734.4 J/(mol K)
Rotational constants (GHz): 0.292, 0.142, 0.111

**COC[C@H]1CC[C@H](/C=N\O)[C@H]1NO, C8H16N2O3**

29
C8H16N2O3
C -1.0079 -0.3996 0.9226
H 0.6918 0.2267 2.1109
H 1.2917 -2.5613 -0.3495
H 3.0227 0.2224 1.4667
H -0.0070 1.8799 -0.1447
C 0.8774 -1.8873 0.3963
C -0.6503 -1.7947 0.3569
H -0.9873 -1.8555 -0.6781
H 1.1302 -0.1725 -0.8665
H 0.0795 3.0746 2.0850
O 3.3435 -0.9337 -1.4977
C 2.7538 -0.1816 0.4973
N 3.7564 -0.4051 -0.2591
H 1.2188 -2.2206 1.3795
H -1.4760 -0.4884 1.9035
C -2.3401 1.1631 -2.1166
O -0.4939 2.4325 1.6626
C -2.0013 0.3321 0.0423
O -1.4235 0.5534 -1.2354
C 1.3200 -0.4368 0.1761
H -2.2835 1.2903 0.4895
H -3.2139 0.5242 -2.2746
H -2.9088 -0.2751 -0.0681
C 0.3557 0.3325 1.0760
H -1.1300 -2.5996 0.9114
H -1.8304 1.3156 -3.0635
H -2.6789 2.1281 -1.7275
N 0.4146 1.7505 0.7706
H 4.1767 -1.0143 -1.9660

Vibrational wavenumbers, cm⁻¹: 30, 41, 72, 111, 133, 144, 159, 182, 200, 243, 267, 305, 323, 344, 355, 411, 446, 487, 531, 577, 599, 686, 734, 800, 865, 878, 903, 914, 932, 938, 975, 1011, 1026, 1063, 1086, 1106, 1143, 1147, 1169, 1177, 1191, 1210, 1222, 1244, 1267, 1281, 1307, 1314, 1326, 1335, 1338, 1350, 1364, 1381, 1396, 1409, 1424, 1481, 1494, 1500, 1507, 1512, 1514, 1534, 1710, 2984, 2998, 3033, 3036, 3043, 3055, 3057, 3067, 3071, 3108, 3124, 3140, 3166, 3480, 3839, 3848
Zero-point energy: 157.5 kcal/mol
Entropy at 298.15 K (vibrations below 60 cm^-1 counted as 60): 490.7 J/(mol K)
Rotational constants (GHz): 1.041, 0.519, 0.475

**COC[C@H]1CC[C@H](Sc2c[nH]c(CO)n2)O[C@]2(C(=O)OC)C[C@H]12, C15H22N2O5S**

45
C15H22N2O5S
S -3.1188 0.0349 0.7048
H 2.3808 -0.5556 0.2751
H -1.0904 3.3386 -2.9081
C 1.2970 -2.4204 0.0256
C -1.1698 -0.5427 2.4398
C 0.5464 -0.6351 -1.6483
C -1.3570 -0.2664 0.9477
H -0.1228 -2.4184 2.4309
O 1.4242 0.9119 3.8584
H 2.4485 -0.6732 4.7434
H 1.6994 1.0644 -3.3414
O -0.3628 -0.3057 -2.3698
O -0.8137 1.8340 -4.3341
H -2.2834 3.2205 -4.2118
C 1.3703 -0.8934 2.1821
H 0.1505 -1.4317 3.8495
C -1.6609 2.6456 -3.5272
C 1.6054 0.5855 2.4977
H 0.8118 -3.1923 0.6045
C -3.0797 0.6262 -0.9338
C 2.0683 0.0429 -3.2927
H 3.1431 0.0234 -3.4292
H 1.5753 -0.5569 -4.0534
C -2.4710 1.7933 -2.6168
H -0.8289 0.6311 0.6220
O 1.8384 -0.5118 -1.9918
H 2.6159 0.8694 2.1764
H -4.3440 -0.7878 -2.1071
H 1.9857 -2.7518 -0.7354
C 1.5459 -1.1046 0.6908
N -2.3181 1.7070 -1.3158
H -1.1192 0.4130 2.9620
N -3.3235 0.8401 -3.0825
C 2.4534 0.4186 4.6858
H 3.4345 0.7467 4.3278
C 0.3928 -1.2527 -0.2922
H 2.2836 0.8217 5.6798
H -3.5249 0.6633 -4.0498
H 2.1738 -1.4685 2.6535
H 0.8969 1.2042 1.9469
C -3.7025 0.0686 -2.0162
H -2.0524 -1.0637 2.8178
H -0.5339 1.0919 -3.7811
O -0.9165 -1.3693 0.1522
C 0.0523 -1.3950 2.7640

Vibrational wavenumbers, cm⁻¹: 21, 29, 54, 61, 65, 74, 84, 97, 111, 112, 144, 158, 188, 193, 202, 213, 225, 246, 259, 264, 291, 314, 340, 352, 366, 384, 396, 433, 445, 461, 485, 513, 526, 542, 554, 592, 608, 667, 685, 714, 733, 766, 774, 778, 804, 816, 868, 892, 909, 944, 958, 968, 970, 985, 987, 1018, 1020, 1023, 1030, 1066, 1070, 1080, 1097, 1110, 1125, 1138, 1157, 1181, 1182, 1188, 1196, 1208, 1214, 1227, 1232, 1237, 1247, 1258, 1286, 1302, 1316, 1332, 1344, 1351, 1374, 1377, 1382, 1397, 1408, 1420, 1430, 1460, 1473, 1478, 1479, 1482, 1492, 1498, 1503, 1503, 1508, 1517, 1517, 1518, 1545, 1592, 1782, 2984, 2996, 3016, 3038, 3054, 3056, 3056, 3063, 3064, 3088, 3093, 3101, 3104, 3139, 3147, 3152, 3163, 3180, 3250, 3287, 3668, 3706
Zero-point energy: 233.6 kcal/mol
Entropy at 298.15 K (vibrations below 60 cm^-1 counted as 60): 664.3 J/(mol K)
Rotational constants (GHz): 0.363, 0.174, 0.143